# Computed tautomers (isolated molecules, 298.15 K, ±1.4 to 4 kJ/mol)

tautomer A,tautomer B,ΔH (A to B) (kJ/mol),ΔG (A to B) (kJ/mol)
CNc1nc(NN)n(C(C)(CN)CC(=O)O)n1,CNc1nn(C(C)(C=C(O)O)CN)c(=NN)[nH]1,119,120
CNc1nc(NN)n(C(C)(CN)CC(=O)O)n1,CN=c1nc(NN)n(C(C)(C=C(O)O)CN)[nH]1,159,159
CNc1nc(NN)n(C(C)(CN)CC(=O)O)n1,CNc1nc(=NN)n(C(C)(CN)CC(=O)O)[nH]1,50,58
CNc1nc(NN)n(C(C)(CN)CC(=O)O)n1,CNc1nc(=NN)n(C(C)(C=C(O)O)CN)[nH]1,146,148
CNc1ncc(Cl)nn1,CN=c1nnc(Cl)c[nH]1,102,101
CNc1ncc(Cl)nn1,CN=c1ncc(Cl)n[nH]1,54,53
CNc1ncc(OC(F)(F)F)cc1OC,CN=c1[nH]cc(OC(F)(F)F)cc1OC,77,80
CNc1ncc(S(=O)(=O)NC(OC(=O)O)c2ocnc2Cl)o1,CN=c1[nH]cc(S(=O)(=O)NC(OC(=O)O)c2ocnc2Cl)o1,46,49
CNc1ncc[nH]1,CN=c1[nH]cc[nH]1,41,37
CNc1ncccn1,CN=c1nccc[nH]1,76,75